**Calculated conformers (isolated molecules, atoms numbered as in the SMILES, hydrogens last, ±0.1 kcal/mol)**

**CSCSSCN**

conformer,shape,energy above the lowest (kcal/mol)
1,C1-S2-C3-S4 -75°; S2-C3-S4-S5 169°; C3-S4-S5-C6 -88°; S4-S5-C6-N7 -60°; S5-C6-N7-H15 60°,0.00
2,C1-S2-C3-S4 -65°; S2-C3-S4-S5 -66°; C3-S4-S5-C6 -87°; S4-S5-C6-N7 -60°; S5-C6-N7-H15 -58°,0.20
3,C1-S2-C3-S4 -74°; S2-C3-S4-S5 169°; C3-S4-S5-C6 -96°; S4-S5-C6-N7 59°; S5-C6-N7-H15 57°,0.48
4,C1-S2-C3-S4 -64°; S2-C3-S4-S5 -65°; C3-S4-S5-C6 -97°; S4-S5-C6-N7 60°; S5-C6-N7-H15 55°,0.66
5,C1-S2-C3-S4 178°; S2-C3-S4-S5 -79°; C3-S4-S5-C6 89°; S4-S5-C6-N7 55°; S5-C6-N7-H15 -65°,0.74

**CP(C)[C@H]1CCCCC[C@H]1NC(=O)N1CCCC1**

conformer,shape,energy above the lowest (kcal/mol)
1,C1-P2-C4-C5 178°; C9-C10-N11-C12 -90°; C10-N11-C12-O13 11°; N11-C12-N14-C15 -178°,0.00
2,C1-P2-C4-C5 78°; C9-C10-N11-C12 -84°; C10-N11-C12-O13 15°; N11-C12-N14-C15 -171°,0.55
3,C1-P2-C4-C5 68°; C9-C10-N11-C12 -74°; C10-N11-C12-O13 13°; N11-C12-N14-C15 -169°,0.60
4,C1-P2-C4-C5 140°; C9-C10-N11-C12 -158°; C10-N11-C12-O13 10°; N11-C12-N14-C15 -8°,0.60
5,C1-P2-C4-C5 50°; C9-C10-N11-C12 -79°; C10-N11-C12-O13 7°; N11-C12-N14-C15 -10°,1.90